Relaxed molecules: calculated positions (Å); atoms in the order of the SMILES, hydrogens last

atom x y z
C1 3.836 2.402 2.189
C2 2.946 1.883 2.811
C3 1.862 1.253 3.561
C4 0.815 0.593 2.708
C5 0.818 0.546 1.370
C6 -0.217 -0.103 0.594
C7 -0.212 -0.154 -0.751
C8 -1.245 -0.806 -1.528
C9 -1.235 -0.857 -2.866
C10 -2.283 -1.518 -3.718
C11 -3.354 -2.138 -2.939
N12 -4.189 -2.622 -2.304
H13 4.627 2.861 1.647
H14 2.287 0.514 4.245
H15 1.386 2.006 4.194
H16 0.004 0.125 3.255
H17 1.631 1.014 0.827
H18 -1.033 -0.569 1.137
H19 0.604 0.312 -1.294
H20 -2.059 -1.271 -0.981
H21 -0.425 -0.392 -3.414
H22 -2.733 -0.791 -4.396
H23 -1.831 -2.287 -4.346

Bonds of each atom but hydrogen, with their lengths:
C1: C2 1.203, H13 1.063
C2: C1 1.203, C3 1.461
C3: C2 1.461, C4 1.503, H14 1.093, H15 1.093
C4: C3 1.503, C5 1.339, H16 1.084
C5: C4 1.339, C6 1.447, H17 1.084
C6: C5 1.447, C7 1.346, H18 1.085
C7: C6 1.346, C8 1.448, H19 1.085
C8: C7 1.448, C9 1.339, H20 1.085
C9: C8 1.339, C10 1.504, H21 1.083
C10: C9 1.504, C11 1.462, H22 1.091, H23 1.091
C11: C10 1.462, N12 1.155
N12: C11 1.155

Double bonds: C4=C5, C6=C7, C8=C9
Triple bonds: C1#C2, C11#N12

C4=C5 E: C3 and C6 on opposite sides
C6=C7 E: C5 and C8 on opposite sides
C8=C9 E: C7 and C10 on opposite sides

SMILES: C#CC/C=C/C=C/C=C/CC#N

---

atom x y z
C1 -1.770 0.513 1.293
C2 -0.388 -0.064 1.601
C3 -0.529 -1.054 2.764
C4 0.561 1.048 2.049
C5 0.253 -0.810 0.416
C6 -0.566 -1.926 -0.224
O7 -1.466 -2.584 0.230
N8 -0.026 -2.120 -1.493
C9 0.894 -1.162 -1.856
O10 1.570 -1.191 -2.861
C11 0.829 -0.064 -0.811
C12 -0.018 1.086 -1.386
C13 0.457 1.550 -2.764
O14 1.860 1.717 -2.830
H15 -1.729 1.333 0.580
H16 -2.440 -0.256 0.911
H17 -2.204 0.904 2.214
H18 -1.210 -1.864 2.514
H19 0.439 -1.483 3.027
H20 -0.912 -0.533 3.642
H21 1.538 0.641 2.318
H22 0.712 1.802 1.277
H23 0.154 1.548 2.928
H24 1.108 -1.351 0.841
H25 -0.274 -2.901 -2.079
H26 1.835 0.308 -0.628
H27 -1.064 0.783 -1.464
H28 0.030 1.923 -0.693
H29 0.010 2.518 -2.983
H30 0.123 0.851 -3.533
H31 2.226 0.841 -2.999

Bonds of each atom but hydrogen, with their lengths:
C1: C2 1.529, H15 1.087, H16 1.089, H17 1.091
C2: C1 1.529, C3 1.534, C4 1.529, C5 1.540
C3: C2 1.534, H18 1.087, H19 1.091, H20 1.090
C4: C2 1.529, H21 1.092, H22 1.090, H23 1.090
C5: C2 1.540, C6 1.525, C11 1.547, H24 1.097
C6: C5 1.525, O7 1.204, N8 1.393
O7: C6 1.204
N8: C6 1.393, C9 1.377, H25 1.007
C9: N8 1.377, O10 1.212, C11 1.517
O10: C9 1.212
C11: C5 1.547, C9 1.517, C12 1.540, H26 1.088
C12: C11 1.540, C13 1.530, H27 1.092, H28 1.088
C13: C12 1.530, O14 1.414, H29 1.088, H30 1.092
O14: C13 1.414, H31 0.964

Double bonds: C6=O7, C9=O10

SMILES: CC(C)(C)[C@H]1C(=O)NC(=O)[C@H]1CCO

---

atom x y z
C1 -1.824 4.473 -0.533
C2 -1.402 3.107 -0.076
C3 -0.589 2.309 -0.889
C4 -0.196 1.043 -0.490
C5 -0.615 0.537 0.747
C6 -0.225 -0.790 1.214
N7 0.510 -1.549 0.497
O8 0.736 -2.759 1.193
C9 1.491 -3.655 0.487
O10 1.740 -4.699 1.015
C11 1.949 -3.264 -0.907
N12 2.723 -4.288 -1.572
C13 -1.424 1.325 1.561
C14 -1.813 2.597 1.152
H15 -2.531 4.403 -1.359
H16 -0.966 5.048 -0.883
H17 -2.299 5.027 0.273
H18 -0.257 2.693 -1.845
H19 0.434 0.438 -1.125
H20 -0.571 -1.126 2.189
H21 1.072 -3.010 -1.499
H22 2.529 -2.343 -0.834
H23 2.182 -5.141 -1.623
H24 3.532 -4.519 -1.013
H25 -1.749 0.945 2.520
H26 -2.438 3.198 1.797

Bonds of each atom but hydrogen, with their lengths:
C1: C2 1.501, H15 1.090, H16 1.091, H17 1.087
C2: C1 1.501, C3 1.400, C14 1.392
C3: C2 1.400, C4 1.384, H18 1.082
C4: C3 1.384, C5 1.401, H19 1.080
C5: C4 1.401, C6 1.460, C13 1.392
C6: C5 1.460, N7 1.277, H20 1.088
N7: C6 1.277, O8 1.414
O8: N7 1.414, C9 1.368
C9: O8 1.368, O10 1.196, C11 1.519
O10: C9 1.196
C11: C9 1.519, N12 1.446, H21 1.088, H22 1.091
N12: C11 1.446, H23 1.011, H24 1.010
C13: C5 1.392, C14 1.392, H25 1.082
C14: C2 1.392, C13 1.392, H26 1.081

Double bonds: C6=N7, C9=O10
Aromatic bonds: C2:C3, C2:C14, C3:C4, C4:C5, C5:C13, C13:C14

C6=N7 E: C5 and O8 on opposite sides

SMILES: Cc1ccc(/C=N/OC(=O)CN)cc1

---

atom x y z
C1 0.542 -0.668 1.973
Si2 1.764 0.169 0.835
C3 3.444 -0.637 0.983
C4 1.873 1.988 1.227
C5 1.162 -0.047 -0.943
N6 -0.136 0.580 -1.101
C7 -1.147 -0.178 -1.221
C8 -2.514 0.349 -1.329
C9 -3.510 -0.413 -2.171
C10 -3.632 -0.434 -0.682
H11 0.467 -1.734 1.755
H12 -0.451 -0.231 1.862
H13 0.841 -0.562 3.016
H14 4.161 -0.184 0.297
H15 3.840 -0.527 1.995
H16 3.395 -1.704 0.761
H17 2.577 2.490 0.563
H18 2.204 2.154 2.254
H19 0.900 2.461 1.099
H20 1.872 0.446 -1.612
H21 1.146 -1.117 -1.204
H22 -1.044 -1.274 -1.250
H23 -2.584 1.426 -1.319
H24 -4.223 0.168 -2.735
H25 -3.158 -1.309 -2.661
H26 -4.429 0.131 -0.224
H27 -3.361 -1.344 -0.166

Bonds of each atom but hydrogen, with their lengths:
C1: Si2 1.868, H11 1.091, H12 1.091, H13 1.090
Si2: C1 1.868, C3 1.869, C4 1.864, C5 1.890
C3: Si2 1.869, H14 1.091, H15 1.092, H16 1.091
C4: Si2 1.864, H17 1.090, H18 1.092, H19 1.089
C5: Si2 1.890, N6 1.450, H20 1.093, H21 1.101
N6: C5 1.450, C7 1.269
C7: N6 1.269, C8 1.469, H22 1.101
C8: C7 1.469, C9 1.511, C10 1.511, H23 1.079
C9: C8 1.511, C10 1.494, H24 1.079, H25 1.080
C10: C8 1.511, C9 1.494, H26 1.079, H27 1.081

Double bond: N6=C7

N6=C7 E: C5 and C8 on opposite sides

SMILES: C[Si](C)(C)C/N=C/C1CC1